# Computed reaction energies (gas phase, 298.15 K, machine-learned potential, ±3 kJ/mol)

reaction: reaction enthalpy (kJ/mol); ΔG (kJ/mol)
CC(=O)C1CC(Br)OC1=O + ClCl (chlorine) → CC(=O)C1C(=O)OC(Br)C1Cl + Cl (hydrogen chloride): -105; -101
CC(=O)C1CC(Br)OC1=O + [H][H] (hydrogen) → CC(O)C1CC(Br)OC1=O: -70; -30
CC(=O)C1CC(Br)OC1=O + ClCl (chlorine) → CC(=O)C1CC(Cl)(Br)OC1=O + Cl (hydrogen chloride): -105; -102
CC(=O)C1CC(Br)OC1=O + C#N (hydrogen cyanide) → CC(O)(C#N)C1CC(Br)OC1=O: -51; 0
CC(=O)C1CC(Br)OC1=O + Cl (hydrogen chloride) → CC(=O)C1CC(Cl)OC1=O + Br (hydrogen bromide): 5; 4
CC(=O)C1CC(Br)OC1=O + NO (hydroxylamine) → CC(=NO)C1CC(Br)OC1=O + O (water): -44; -38
CC(=O)C1CC(Br)OC1=O + C (methane) → CC1CC(Br)OC1=O + CC=O (acetaldehyde): 34; 25
CC(=O)C1CC(Br)OC1=O → CC(=O)C1C=COC1=O + Br (hydrogen bromide): 76; 30
CC(=O)C1CC(C#N)C(=O)O1 + CO (methanol) → COC(C)(O)C1CC(C#N)C(=O)O1: -50; 6
CC(=O)C1CC(C#N)C(=O)O1 + NO (hydroxylamine) → CC(=NO)C1CC(C#N)C(=O)O1 + O (water): -53; -48
CC(=O)C1CC(C#N)C(=O)O1 + C#N (hydrogen cyanide) → CC(O)(C#N)C1CC(C#N)C(=O)O1: -53; -5
CC(=O)C1CC(C#N)C(=O)O1 + C (methane) → CC (ethane) + N#CC1CC(C=O)OC1=O: 47; 43
CC(=O)C1CC(C#N)C(=O)O1 + C (methane) → CC1CC(C#N)C(=O)O1 + CC=O (acetaldehyde): 21; 12
CC(=O)C1CC(C#N)C(=O)O1 + ClCl (chlorine) → CC(=O)C1(Cl)CC(C#N)C(=O)O1 + Cl (hydrogen chloride): -126; -125
CC(=O)C1CC(C#N)C(=O)O1 + ClCl (chlorine) → CC(=O)C1OC(=O)C(C#N)C1Cl + Cl (hydrogen chloride): -109; -107
CC(=O)C1CC(C#N)C(=O)O1 + [H][H] (hydrogen) → CC(O)C1CC(C#N)C(=O)O1: -77; -39